Conformers (calculated, gas phase, atoms numbered as in the SMILES, hydrogens last, ±0.1 kcal/mol):

NCc1cc2ccc(C(F)(F)F)cc2o1:

| conformer | shape | relative energy (kcal/mol) |
| --- | --- | --- |
| 1 | H16-N1-C2-C3 61°; N1-C2-C3-C4 114°; C7-C8-C9-F10 86° | 0.00 |
| 2 | H16-N1-C2-C3 -72°; N1-C2-C3-C4 -11°; C7-C8-C9-F10 50° | 0.45 |
| 3 | H16-N1-C2-C3 -73°; N1-C2-C3-C4 -12°; C7-C8-C9-F10 -102° | 0.61 |
| 4 | H16-N1-C2-C3 177°; N1-C2-C3-C4 117°; C7-C8-C9-F10 52° | 1.10 |

COC[C@@H]1C[C@@H]1c1cccs1:

| conformer | shape | relative energy (kcal/mol) |
| --- | --- | --- |
| 1 | C1-O2-C3-C4 -178°; O2-C3-C4-C5 157°; C5-C6-C7-C8 -134° | 0.00 |
| 2 | C1-O2-C3-C4 -173°; O2-C3-C4-C5 158°; C5-C6-C7-C8 37° | 0.01 |
| 3 | C1-O2-C3-C4 -179°; O2-C3-C4-C5 -83°; C5-C6-C7-C8 30° | 0.59 |
| 4 | C1-O2-C3-C4 -179°; O2-C3-C4-C5 -85°; C5-C6-C7-C8 -145° | 1.10 |
| 5 | C1-O2-C3-C4 69°; O2-C3-C4-C5 -93°; C5-C6-C7-C8 33° | 1.35 |

COC[C@@H]1C[C@H]1c1cccs1:

| conformer | shape | relative energy (kcal/mol) |
| --- | --- | --- |
| 1 | C1-O2-C3-C4 178°; O2-C3-C4-C5 149°; C5-C6-C7-C8 -32° | 0.00 |
| 2 | C1-O2-C3-C4 177°; O2-C3-C4-C5 152°; C5-C6-C7-C8 124° | 0.02 |
| 3 | C1-O2-C3-C4 178°; O2-C3-C4-C5 33°; C5-C6-C7-C8 -23° | 0.09 |
| 4 | C1-O2-C3-C4 -179°; O2-C3-C4-C5 -83°; C5-C6-C7-C8 -28° | 0.23 |
| 5 | C1-O2-C3-C4 -178°; O2-C3-C4-C5 -83°; C5-C6-C7-C8 30° | 0.51 |

CCCSSCN(C)C:

| conformer | shape | relative energy (kcal/mol) |
| --- | --- | --- |
| 1 | C1-C2-C3-S4 65°; C2-C3-S4-S5 68°; C3-S4-S5-C6 -96°; S4-S5-C6-N7 -91°; S5-C6-N7-C8 64° | 0.00 |
| 2 | C1-C2-C3-S4 65°; C2-C3-S4-S5 66°; C3-S4-S5-C6 91°; S4-S5-C6-N7 93°; S5-C6-N7-C8 64° | 0.25 |
| 3 | C1-C2-C3-S4 178°; C2-C3-S4-S5 -66°; C3-S4-S5-C6 -85°; S4-S5-C6-N7 70°; S5-C6-N7-C8 69° | 0.92 |
| 4 | C1-C2-C3-S4 179°; C2-C3-S4-S5 177°; C3-S4-S5-C6 90°; S4-S5-C6-N7 93°; S5-C6-N7-C8 65° | 0.95 |
| 5 | C1-C2-C3-S4 61°; C2-C3-S4-S5 71°; C3-S4-S5-C6 -100°; S4-S5-C6-N7 80°; S5-C6-N7-C8 -166° | 1.62 |

CS(=O)(=O)[C@@]1(N)CC[C@@]2(NC[C@@H]3CCCN3)SCC[C@@H]12:

| conformer | shape | relative energy (kcal/mol) |
| --- | --- | --- |
| 1 | C1-S2-C5-N6 61°; S2-C5-N6-H24 -167°; C8-C9-N10-C11 67°; C9-N10-C11-C12 177°; N10-C11-C12-C13 60° | 0.00 |
| 2 | C1-S2-C5-N6 61°; S2-C5-N6-H24 -168°; C8-C9-N10-C11 173°; C9-N10-C11-C12 177°; N10-C11-C12-C13 -64° | 2.14 |
| 3 | C1-S2-C5-N6 -53°; S2-C5-N6-H24 -175°; C8-C9-N10-C11 180°; C9-N10-C11-C12 161°; N10-C11-C12-C13 64°; hydrogen bond N6-H···N16 2.23 Å | 2.24 |
| 4 | C1-S2-C5-N6 59°; S2-C5-N6-H24 179°; C8-C9-N10-C11 53°; C9-N10-C11-C12 61°; N10-C11-C12-C13 176°; hydrogen bond N6-H···N10 2.28 Å | 3.16 |
| 5 | C1-S2-C5-N6 61°; S2-C5-N6-H24 179°; C8-C9-N10-C11 69°; C9-N10-C11-C12 174°; N10-C11-C12-C13 -66°; hydrogen bond N6-H···N10 2.20 Å | 4.31 |

CS(=O)(=O)[C@@]1(N)CC[C@@]2(NC[C@@H]3CCCN3)SCC[C@H]12:

| conformer | shape | relative energy (kcal/mol) |
| --- | --- | --- |
| 1 | C1-S2-C5-N6 61°; S2-C5-N6-H24 58°; C8-C9-N10-C11 64°; C9-N10-C11-C12 171°; N10-C11-C12-C13 -178°; hydrogen bond N6-H···N10 2.30 Å | 0.00 |
| 2 | C1-S2-C5-N6 -58°; S2-C5-N6-H24 -178°; C8-C9-N10-C11 66°; C9-N10-C11-C12 -112°; N10-C11-C12-C13 -64°; hydrogen bond N6-H···N10 2.29 Å | 1.30 |
| 3 | C1-S2-C5-N6 -178°; S2-C5-N6-H24 60°; C8-C9-N10-C11 63°; C9-N10-C11-C12 179°; N10-C11-C12-C13 -175°; hydrogen bond N10-H···N6 2.24 Å | 2.03 |
| 4 | C1-S2-C5-N6 -58°; S2-C5-N6-H24 176°; C8-C9-N10-C11 89°; C9-N10-C11-C12 -67°; N10-C11-C12-C13 -160° | 2.36 |
| 5 | C1-S2-C5-N6 -49°; S2-C5-N6-H24 -166°; C8-C9-N10-C11 52°; C9-N10-C11-C12 65°; N10-C11-C12-C13 171°; hydrogen bond N6-H···N10 2.27 Å | 2.41 |